**Geometry and vibrations, computed (gas phase, Å, at the energy minimum)**

CC(=O)Nc1ccc(-c2ccc(C)cc2)s1, C13H13NOS

29
C13H13NOS
C 0.5286 -5.6374 -1.9817
C 0.3546 -4.2969 -1.3170
O 0.4077 -4.1419 -0.1121
N 0.1604 -3.2470 -2.1694
C 0.0406 -1.9130 -1.7817
C -0.1366 -0.8611 -2.6388
C -0.2101 0.3780 -1.9537
C -0.0900 0.2504 -0.5956
C -0.1198 1.3044 0.4209
C -0.7905 2.5061 0.1766
C -0.8108 3.5154 1.1296
C -0.1796 3.3580 2.3628
C -0.2417 4.4323 3.4110
C 0.4843 2.1564 2.6071
C 0.5191 1.1472 1.6547
S 0.1099 -1.4076 -0.1355
H 1.5937 -5.8419 -2.0809
H 0.0945 -6.3997 -1.3428
H 0.0716 -5.6806 -2.9684
H 0.1201 -3.4295 -3.1564
H -0.2008 -0.9729 -3.7112
H -0.3215 1.3294 -2.4513
H -1.3137 2.6437 -0.7599
H -1.3372 4.4370 0.9160
H -1.0284 4.2199 4.1363
H -0.4535 5.4030 2.9667
H 0.6978 4.5037 3.9567
H 0.9900 2.0103 3.5530
H 1.0612 0.2343 1.8652

Frequencies (harmonic, cm-1): 23, 34, 44, 48, 63, 73, 96, 144, 177, 248, 266, 301, 342, 360, 378, 411, 422, 465, 499, 543, 549, 587, 610, 623, 648, 688, 720, 724, 769, 787, 810, 831, 848, 873, 961, 974, 981, 983, 1008, 1012, 1039, 1057, 1064, 1074, 1134, 1206, 1233, 1237, 1246, 1286, 1298, 1315, 1341, 1364, 1407, 1417, 1440, 1476, 1496, 1496, 1501, 1508, 1537, 1568, 1609, 1616, 1663, 1750, 3038, 3056, 3104, 3127, 3132, 3164, 3169, 3170, 3185, 3191, 3202, 3219, 3643
Zero-point energy: 144.0 kcal/mol
Entropy at 298.15 K (vibrations below 60 cm^-1 counted as 60): 534.2 J/(mol K)
Rotational constants (GHz): 1.618, 0.201, 0.180

CC(C)[C@@H](CO)C[C@@H]1CO1, C8H16O2

26
C8H16O2
C -2.1047 -1.3913 -0.0944
C -1.0162 -0.7710 -0.9674
C -0.7168 -1.7100 -2.1329
C 0.2489 -0.4417 -0.1583
C 1.3277 0.2253 -1.0128
O 0.9452 1.5123 -1.4664
C -0.0867 0.4311 1.0587
C 1.1142 0.9510 1.7906
C 1.0827 2.2331 2.4905
O 1.7517 2.1146 1.2289
H -2.4717 -0.7060 0.6673
H -1.7306 -2.2872 0.4074
H -2.9568 -1.6869 -0.7060
H -1.3914 0.1725 -1.3743
H -1.6412 -1.9926 -2.6363
H -0.2401 -2.6261 -1.7764
H -0.0668 -1.2554 -2.8770
H 0.6722 -1.3893 0.2023
H 1.5307 -0.3729 -1.8977
H 2.2609 0.2860 -0.4473
H 1.1236 2.1187 -0.7402
H -0.6889 -0.1372 1.7689
H -0.6878 1.2859 0.7377
H 1.8292 0.2113 2.1372
H 0.1722 2.8183 2.4666
H 1.7407 2.4073 3.3312

Frequencies (harmonic, cm-1): 31, 81, 124, 138, 162, 207, 213, 248, 300, 341, 377, 391, 419, 461, 495, 528, 642, 783, 794, 862, 885, 926, 938, 947, 963, 977, 1008, 1068, 1087, 1106, 1116, 1160, 1168, 1178, 1191, 1198, 1237, 1266, 1278, 1291, 1334, 1357, 1369, 1393, 1406, 1410, 1423, 1434, 1454, 1480, 1493, 1503, 1510, 1519, 1534, 1536, 2984, 3024, 3027, 3036, 3037, 3039, 3089, 3096, 3102, 3111, 3115, 3120, 3128, 3130, 3211, 3780
Zero-point energy: 146.9 kcal/mol
Entropy at 298.15 K (vibrations below 60 cm^-1 counted as 60): 433.3 J/(mol K)
Rotational constants (GHz): 2.266, 0.812, 0.660

CC(C)[C@@H](CO)C[C@H]1CO1, C8H16O2

26
C8H16O2
C 1.9158 1.6747 -0.9797
C 0.8144 1.1732 -0.0472
C 0.0190 2.3668 0.4746
C -0.0817 0.1406 -0.7513
C 0.7497 -1.0532 -1.2400
O -0.0333 -2.1245 -1.7306
C -1.2604 -0.3363 0.1053
C -0.8652 -1.1347 1.3129
C -1.7139 -2.2135 1.8134
O -0.5269 -2.5163 1.0697
H 1.4780 2.1075 -1.8817
H 2.5976 0.8830 -1.2828
H 2.5056 2.4497 -0.4906
H 1.2966 0.6824 0.8057
H 0.6904 3.1231 0.8807
H -0.5504 2.8277 -0.3355
H -0.6804 2.0928 1.2625
H -0.5143 0.6290 -1.6317
H 1.3879 -0.7445 -2.0644
H 1.4004 -1.3977 -0.4281
H -0.3540 -2.6012 -0.9573
H -1.9127 -0.9568 -0.5103
H -1.8551 0.5178 0.4314
H -0.1949 -0.6631 2.0235
H -2.6397 -2.4297 1.2951
H -1.6726 -2.4967 2.8564

Frequencies (harmonic, cm-1): 47, 70, 118, 160, 180, 197, 232, 247, 295, 334, 350, 381, 445, 461, 486, 578, 627, 771, 789, 863, 885, 918, 931, 952, 966, 978, 1043, 1055, 1090, 1106, 1120, 1161, 1174, 1179, 1188, 1200, 1227, 1280, 1283, 1296, 1337, 1356, 1371, 1391, 1406, 1414, 1423, 1449, 1456, 1487, 1494, 1506, 1511, 1515, 1527, 1534, 3000, 3003, 3019, 3028, 3032, 3057, 3097, 3099, 3105, 3110, 3116, 3117, 3128, 3138, 3212, 3768
Zero-point energy: 147.1 kcal/mol
Entropy at 298.15 K (vibrations below 60 cm^-1 counted as 60): 433.0 J/(mol K)
Rotational constants (GHz): 1.889, 0.910, 0.700

FC(F)(F)O/C=N/CC1CCC1, C7H10F3NO

22
C7H10F3NO
F -2.0401 -3.6240 0.2021
C -1.3515 -3.3085 1.2875
F -1.4032 -4.3320 2.1251
F -1.9272 -2.2673 1.8680
O -0.0314 -3.0964 1.0230
C 0.3261 -2.0788 0.1700
N -0.4910 -1.3127 -0.3846
C 0.0675 -0.2601 -1.2177
C -0.1797 1.0838 -0.5714
C 0.4449 2.3373 -1.2220
C 0.7135 2.8772 0.2001
C 0.5922 1.4276 0.7209
H 1.4092 -2.0718 0.0746
H -0.4282 -0.3039 -2.1882
H 1.1454 -0.3944 -1.3805
H -1.2500 1.2243 -0.4168
H -0.1736 2.9284 -1.8931
H 1.3788 2.0845 -1.7261
H 1.6472 3.4051 0.3764
H -0.1146 3.4907 0.5505
H 1.5662 0.9336 0.7272
H 0.0997 1.2574 1.6750

Frequencies (harmonic, cm-1): 32, 41, 67, 94, 133, 170, 221, 272, 325, 348, 415, 445, 468, 559, 619, 630, 640, 770, 790, 802, 865, 905, 922, 938, 959, 975, 989, 1066, 1092, 1136, 1166, 1203, 1209, 1224, 1238, 1257, 1258, 1262, 1274, 1280, 1286, 1303, 1352, 1389, 1411, 1483, 1491, 1505, 1520, 1744, 2974, 3044, 3053, 3070, 3071, 3081, 3118, 3120, 3128, 3135
Zero-point energy: 107.7 kcal/mol
Entropy at 298.15 K (vibrations below 60 cm^-1 counted as 60): 448.5 J/(mol K)
Rotational constants (GHz): 2.478, 0.384, 0.369

Nc1ccc(C2=CCC[C@@H]2Cl)cc1, C11H12ClN

25
C11H12ClN
N 0.4889 2.0083 4.0692
C 0.2896 1.3671 2.8463
C 1.2462 0.4940 2.3318
C 1.0725 -0.0900 1.0843
C -0.0593 0.1729 0.3083
C -0.2332 -0.4373 -1.0127
C -1.3418 -0.4778 -1.7713
C -1.1274 -1.2012 -3.0694
C 0.4021 -1.2601 -3.1629
C 0.8764 -1.1716 -1.7167
Cl 1.0565 -2.8366 -1.0073
C -1.0110 1.0553 0.8338
C -0.8445 1.6421 2.0756
H -0.3576 2.2935 4.5322
H 1.1032 1.5191 4.6981
H 2.1330 0.2704 2.9107
H 1.8239 -0.7788 0.7243
H -2.3031 -0.0809 -1.4763
H -1.5667 -2.2013 -3.0279
H -1.5750 -0.6874 -3.9197
H 0.7646 -0.3720 -3.6831
H 0.7866 -2.1401 -3.6714
H 1.8572 -0.7197 -1.6025
H -1.8910 1.3007 0.2550
H -1.5900 2.3313 2.4517

Frequencies (harmonic, cm-1): 36, 69, 107, 132, 187, 220, 283, 290, 313, 361, 374, 414, 440, 511, 573, 600, 629, 650, 652, 731, 744, 823, 827, 829, 847, 864, 886, 939, 955, 971, 983, 1008, 1034, 1042, 1076, 1093, 1149, 1170, 1206, 1217, 1257, 1269, 1287, 1312, 1324, 1335, 1339, 1360, 1374, 1469, 1479, 1497, 1560, 1624, 1655, 1668, 1674, 3034, 3055, 3087, 3121, 3132, 3169, 3173, 3190, 3198, 3199, 3568, 3672
Zero-point energy: 129.1 kcal/mol
Entropy at 298.15 K (vibrations below 60 cm^-1 counted as 60): 445.1 J/(mol K)
Rotational constants (GHz): 1.590, 0.389, 0.329

FC1=CCC[C@@H]1C1CCC1, C9H13F

23
C9H13F
F 1.6181 1.8941 -0.8586
C 0.3479 1.5093 -1.0474
C -0.6009 2.2440 -1.6154
C -1.8678 1.4378 -1.7103
C -1.5927 0.2351 -0.7798
C -0.0609 0.1285 -0.6393
C 0.3907 -0.2774 0.7477
C 1.8792 -0.5999 1.0117
C 1.4171 -1.7358 1.9501
C 0.0509 -1.7061 1.2307
H -0.4672 3.2431 -1.9995
H -2.0426 1.1179 -2.7403
H -2.7487 1.9972 -1.3971
H -2.0085 0.4484 0.2065
H -2.0450 -0.6884 -1.1354
H 0.3498 -0.5939 -1.3559
H 0.0339 0.4563 1.4759
H 2.5070 0.1886 1.4184
H 2.3487 -0.9983 0.1116
H 1.9778 -2.6673 1.9402
H 1.3267 -1.3864 2.9775
H -0.8511 -1.8492 1.8223
H 0.0375 -2.3977 0.3866

Frequencies (harmonic, cm-1): 66, 80, 120, 150, 253, 264, 322, 351, 460, 534, 595, 652, 672, 781, 792, 816, 857, 900, 916, 934, 938, 962, 974, 1002, 1016, 1051, 1088, 1119, 1164, 1194, 1202, 1217, 1239, 1256, 1260, 1263, 1271, 1275, 1291, 1305, 1331, 1340, 1369, 1412, 1482, 1490, 1492, 1513, 1517, 1722, 2992, 3033, 3037, 3049, 3049, 3059, 3067, 3083, 3111, 3114, 3121, 3133, 3226
Zero-point energy: 126.3 kcal/mol
Entropy at 298.15 K (vibrations below 60 cm^-1 counted as 60): 398.1 J/(mol K)
Rotational constants (GHz): 2.459, 0.937, 0.709